# Acidities, calculated (isolated molecules, 298.15 K, ±0.02 eV)

## C=CC(OCC=CCc1ccccc1)C(C)=O

ion formed	atom	deprotonation enthalpy (eV)
C=C[C-](OCC=CCc1ccccc1)C(C)=O	C	15.017
C=CC(OCC=CCc1ccccc1)C([CH2-])=O	C	15.473

## CCCCS(C)(=O)=O

ion formed	atom	deprotonation enthalpy (eV)
[CH2-]S(=O)(=O)CCCC	C	15.914
CCC[CH-]S(C)(=O)=O	C	15.994